Computed tautomers (isolated molecules, 298.15 K, from a machine-learned potential, ±0.5 kcal/mol)

| tautomer A | tautomer B | ΔH (A to B) (kcal/mol) | ΔG (A to B) (kcal/mol) |
| --- | --- | --- | --- |
| NC(=O)CN(C=O)CC1CCC1 | NC(O)=CN(C=O)CC1CCC1 | 20.6 | 20.8 |
| NC(=O)CN(C=O)CC1CCC1 | N=C(O)CN(C=O)CC1CCC1 | 11.8 | 12.3 |
| C=CC(O)C(=O)OCCC | C=CC(O)=C(O)OCCC | 22.7 | 22.7 |
| C=CC(O)C(=O)OCCC | C=CC(=O)C(O)OCCC | 12.5 | 12.7 |
| C#CC1CC(C(=O)O)CCC1SC | C#CC1CC(=C(O)O)CCC1SC | 25.5 | 25.1 |
| NC(=O)C1CNC(=O)C1 | NC(O)=C1CN=C(O)C1 | 33.5 | 33.5 |
| NC(=O)C1CNC(=O)C1 | N=C(O)C1CN=C(O)C1 | 22.8 | 23.4 |
| NC(=O)C1CNC(=O)C1 | NC(O)=C1C=C(O)NC1 | 45.7 | 45.9 |
| NC(=O)C1CNC(=O)C1 | N=C(O)C1C=C(O)NC1 | 36.1 | 36.9 |
| CC(=NO)C(C)(C)C | CC(N=O)C(C)(C)C | 17.6 | 17.4 |
| O=C1CCC(c2ccccc2)CC1CO | OCC1=C(O)CCC(c2ccccc2)C1 | 9.3 | 9.2 |
| O=C1CCC(c2ccccc2)CC1CO | OCC1CC(c2ccccc2)CC=C1O | 10.7 | 10.7 |